Calculated reaction energies (isolated molecules, 298.15 K, from a machine-learned potential, ±2 kJ/mol):

{"reaction": "NC1CNC1=O + ClCl -> NC1(Cl)CNC1=O + Cl", "type": "chlorination of a saturated carbon", "heat_of_reaction_kj_per_mol": -135, "delta_g_kj_per_mol": -132, "log10_k": 23.1}
{"reaction": "NCC1NC(=O)C1S + C -> CC1NC(=O)C1S + CN", "type": "exchange of groups with methane", "heat_of_reaction_kj_per_mol": 21, "delta_g_kj_per_mol": 13, "log10_k": -2.3}
{"reaction": "O=C(O)C1C(=O)NC1O -> O=C1CC(O)N1 + O=C=O", "type": "loss of carbon dioxide", "heat_of_reaction_kj_per_mol": -24, "delta_g_kj_per_mol": -70, "log10_k": 12.2}
{"reaction": "O=C(O)CC1CC(=O)N1 -> CC1CC(=O)N1 + O=C=O", "type": "loss of carbon dioxide", "heat_of_reaction_kj_per_mol": -26, "delta_g_kj_per_mol": -71, "log10_k": 12.4}
{"reaction": "O=C(O)CC1CNC1=O + C -> CCC1CNC1=O + O=CO", "type": "exchange of groups with methane", "heat_of_reaction_kj_per_mol": 41, "delta_g_kj_per_mol": 34, "log10_k": -5.9}
{"reaction": "O=C1CC(B(O)O)N1 + ClCl -> O=C1CC(Cl)(B(O)O)N1 + Cl", "type": "chlorination of a saturated carbon", "heat_of_reaction_kj_per_mol": -134, "delta_g_kj_per_mol": -131, "log10_k": 23.0}
{"reaction": "O=C1CC(C(=O)O)N1 + ClCl -> O=C1NC(C(=O)O)C1Cl + Cl", "type": "chlorination of a saturated carbon", "heat_of_reaction_kj_per_mol": -105, "delta_g_kj_per_mol": -104, "log10_k": 18.2}
{"reaction": "O=C1CC(C(F)(F)F)N1 + ClCl -> O=C1NC(C(F)(F)F)C1Cl + Cl", "type": "chlorination of a saturated carbon", "heat_of_reaction_kj_per_mol": -103, "delta_g_kj_per_mol": -101, "log10_k": 17.7}